Proton affinities, calculated (gas phase, 298.15 K, from a machine-learned potential, ±2 kJ/mol):

**CON1CCOC(CN)C1**

ion formed,atom,proton affinity (kJ/mol)
CO[NH+]1CCOC(CN)C1,N,944.7
CON1CCOC(C[NH3+])C1,N,937.2

**CON1CCOC(CO)C1**

ion formed,atom,proton affinity (kJ/mol)
CO[NH+]1CCOC(CO)C1,N,912.5
CON1CC[OH+]C(CO)C1,O,846.3

**CON1CCOC(Cc2ccccc2)C1**

ion formed,atom,proton affinity (kJ/mol)
CO[NH+]1CCOC(Cc2ccccc2)C1,N,934.0
CON1CC[OH+]C(Cc2ccccc2)C1,O,857.5

**CON1CCOC(F)C1**

ion formed,atom,proton affinity (kJ/mol)
CO[NH+]1CCOC(F)C1,N,895.7
CON1CC[OH+]C(F)C1,O,786.2

**CON1CCOC(O)C1**

ion formed,atom,proton affinity (kJ/mol)
CO[NH+]1CCOC(O)C1,N,920.6
CON1CCOC([OH2+])C1,O,847.9
CON1CC[OH+]C(O)C1,O,835.7

**CON1CCOC([N+](=O)[O-])C1**

ion formed,atom,proton affinity (kJ/mol)
CO[NH+]1CCOC([N+](=O)[O-])C1,N,885.4
C[OH+]N1CCOC([N+](=O)[O-])C1,O,827.4
CON1CC[OH+]C([N+](=O)[O-])C1,O,763.4

**CON1CCOCC1**

ion formed,atom,proton affinity (kJ/mol)
CO[NH+]1CCOCC1,N,906.3
C[OH+]N1CCOCC1,O,813.5

**CS(=O)(=O)C1CN(C#N)CCO1**

ion formed,atom,proton affinity (kJ/mol)
CS(=O)(=O)C1CN(C#[NH+])CCO1,N,870.8
CS(=O)(=[OH+])C1CN(C#N)CCO1,O,804.8
CS(=O)(=O)C1CN(C#N)CC[OH+]1,O,757.1

**CS(=O)(=O)C1CN(C(=O)O)CCO1**

ion formed,atom,proton affinity (kJ/mol)
CS(=O)(=O)C1CN(C(O)=[OH+])CCO1,O,896.1
CS(=O)(=O)C1CN(C(=O)O)CC[OH+]1,O,786.3

**CS(=O)(=O)C1CN(C(F)(F)F)CCO1**

ion formed,atom,proton affinity (kJ/mol)
CS(=O)(=O)C1C[NH+](C(F)(F)F)CCO1,N,868.0
CS(=O)(=[OH+])C1CN(C(F)(F)F)CCO1,O,810.1
CS(=O)(=O)C1CN(C(F)(F)F)CC[OH+]1,O,775.0

**CS(=O)(=O)C1CN(C=O)CCO1**

ion formed,atom,proton affinity (kJ/mol)
CS(=O)(=O)C1CN(C=[OH+])CCO1,O,876.0
CS(=O)(=O)C1CN(C=O)CC[OH+]1,O,776.6

**CS(=O)(=O)C1CN(CN)CCO1**

ion formed,atom,proton affinity (kJ/mol)
CS(=O)(=O)C1C[NH+](CN)CCO1,N,966.6